## Heats of reaction, calculated (gas phase, 298.15 K, ±0.7 kcal/mol)

reaction	type	ΔH (kcal/mol)
O=[N+]([O-])c1nc2c(o1)CCC2 + water, O -> c1nc2c(o1)CCC2 + nitric acid, O[N+](=O)[O-]	reverse of the nitration of the aromatic ring with nitric acid	20.6
Clc1nc2c(o1)CCC2 + hydrogen chloride, Cl -> c1nc2c(o1)CCC2 + chlorine, ClCl	reverse of the chlorination of the aromatic ring	26.2
ClC1Cc2ncoc2C1 + hydrogen chloride, Cl -> c1nc2c(o1)CCC2 + chlorine, ClCl	reverse of the chlorination of a saturated carbon	29.5
ClC1CCc2ncoc21 + hydrogen chloride, Cl -> c1nc2c(o1)CCC2 + chlorine, ClCl	reverse of the chlorination of a saturated carbon	29.7
COC(=O)c1csc([N+](=O)[O-])c1N(C)C + water, O -> COC(=O)c1cscc1N(C)C + nitric acid, O[N+](=O)[O-]	reverse of the nitration of the aromatic ring with nitric acid	23.4
COC(=O)c1csc(Cl)c1N(C)C + hydrogen chloride, Cl -> COC(=O)c1cscc1N(C)C + chlorine, ClCl	reverse of the chlorination of the aromatic ring	23.1
CN(C)c1cscc1C(=O)OCCl + hydrogen chloride, Cl -> COC(=O)c1cscc1N(C)C + chlorine, ClCl	reverse of the chlorination of a saturated carbon	28.7
COC(=O)c1cscc1N(C)CCl + hydrogen chloride, Cl -> COC(=O)c1cscc1N(C)C + chlorine, ClCl	reverse of the chlorination of a saturated carbon	34.1
COc1csc(Cl)n1 + hydrogen bromide, Br -> COc1csc(Br)n1 + hydrogen chloride, Cl	reverse of the exchange of bromine for chlorine	-1.2
COc1nc(Br)sc1[N+](=O)[O-] + water, O -> COc1csc(Br)n1 + nitric acid, O[N+](=O)[O-]	reverse of the nitration of the aromatic ring with nitric acid	23.3
COc1nc(Br)sc1Cl + hydrogen chloride, Cl -> COc1csc(Br)n1 + chlorine, ClCl	reverse of the chlorination of the aromatic ring	23.4
ClCOc1csc(Br)n1 + hydrogen chloride, Cl -> COc1csc(Br)n1 + chlorine, ClCl	reverse of the chlorination of a saturated carbon	29.8
C#CC1CC(C=O)CO1 + ethane, CC -> C#CC1CC(C(C)=O)CO1 + methane, C	reverse of the exchange of groups with methane	-9.8
C#CC1CC(C(=O)CCl)CO1 + hydrogen chloride, Cl -> C#CC1CC(C(C)=O)CO1 + chlorine, ClCl	reverse of the chlorination of a saturated carbon	25.1
C#CC1(Cl)CC(C(C)=O)CO1 + hydrogen chloride, Cl -> C#CC1CC(C(C)=O)CO1 + chlorine, ClCl	reverse of the chlorination of a saturated carbon	31.6
C#CC1CC(C(C)O)CO1 -> C#CC1CC(C(C)=O)CO1 + hydrogen, [H][H]	reverse of the hydrogenation of the C=O bond	15.5
C[Si](C)(C)C(=O)CCF + hydrogen, [H][H] -> C[Si](C)(C)C(O)CCF	reverse of the loss of hydrogen from the alcohol	-18.1
C[Si](C)(C)C(O)(Cl)CCF + hydrogen chloride, Cl -> C[Si](C)(C)C(O)CCF + chlorine, ClCl	reverse of the chlorination of a saturated carbon	36.6
C[Si](C)(C)C=CCF + water, O -> C[Si](C)(C)C(O)CCF	reverse of the loss of water	-7.4
CC(O)[Si](C)(C)C + CCF -> C[Si](C)(C)C(O)CCF + methane, C	reverse of the exchange of groups with methane	-3.1
CN=Cc1ccc2ccc(-c3ccccc3)cc2n1 + water, O -> O=Cc1ccc2ccc(-c3ccccc3)cc2n1 + methylamine, CN	reverse of the imine formation with methylamine	6.5
N#CC(O)c1ccc2ccc(-c3ccccc3)cc2n1 -> O=Cc1ccc2ccc(-c3ccccc3)cc2n1 + hydrogen cyanide, C#N	reverse of the addition of hydrogen cyanide to the carbonyl group	12.9
OCc1ccc2ccc(-c3ccccc3)cc2n1 -> O=Cc1ccc2ccc(-c3ccccc3)cc2n1 + hydrogen, [H][H]	reverse of the hydrogenation of the C=O bond	18.1
O=Cc1ccc2ccc(-c3ccc([N+](=O)[O-])cc3)cc2n1 + water, O -> O=Cc1ccc2ccc(-c3ccccc3)cc2n1 + nitric acid, O[N+](=O)[O-]	reverse of the nitration of the aromatic ring with nitric acid	30.2
hydrogen cyanide, C#N + CC1CC(C(F)(F)F)C(=O)O1 -> N#CC1CC(C(F)(F)F)C(=O)O1 + methane, C	reverse of the exchange of groups with methane	0.5
N#CC1OC(=O)C(C(F)(F)F)C1Cl + hydrogen chloride, Cl -> N#CC1CC(C(F)(F)F)C(=O)O1 + chlorine, ClCl	reverse of the chlorination of a saturated carbon	23.8
N#CC1CC(Cl)(C(F)(F)F)C(=O)O1 + hydrogen chloride, Cl -> N#CC1CC(C(F)(F)F)C(=O)O1 + chlorine, ClCl	reverse of the chlorination of a saturated carbon	22.3
CC1CC(C#N)OC1=O + fluoroform, FC(F)F -> N#CC1CC(C(F)(F)F)C(=O)O1 + methane, C	reverse of the exchange of groups with methane	-2.4
NC1CCN(Cl)C(=O)C1Cl + hydrogen chloride, Cl -> NC1CCN(Cl)C(=O)C1 + chlorine, ClCl	reverse of the chlorination of a saturated carbon	26.4
NC1(Cl)CCN(Cl)C(=O)C1 + hydrogen chloride, Cl -> NC1CCN(Cl)C(=O)C1 + chlorine, ClCl	reverse of the chlorination of a saturated carbon	35.9